Computed geometry (gas phase, Å, at the energy minimum)

30
C13H10F3NO2S
C -1.216 0.231 0.877
H 3.167 3.761 -3.874
C 2.788 0.464 -2.702
H 1.373 3.415 -1.989
N 1.015 0.870 -1.016
C -0.139 -0.594 0.559
C 0.039 -1.742 1.333
O 1.524 -1.337 -0.951
C -0.553 -3.290 3.222
H -1.484 -3.685 3.625
C -0.799 -2.062 2.395
C 1.913 1.264 -2.015
H -2.887 0.615 2.145
C -2.067 -0.055 1.931
O -1.437 1.418 0.153
F -2.358 2.508 -1.460
H 0.417 1.583 -0.635
H -0.076 -4.069 2.631
H 0.864 -2.389 1.067
H -2.523 -1.425 3.507
F -2.182 0.370 -1.667
H 2.931 -0.594 -2.594
S 3.692 1.380 -3.830
H 0.102 -3.063 4.064
C 0.864 -0.396 -0.547
C -2.391 1.360 -0.807
C 2.909 2.833 -3.393
F -3.610 1.197 -0.300
C -1.856 -1.200 2.686
C 1.983 2.631 -2.414
SMILES: Cc1ccc(OC(F)(F)F)c(C(=O)Nc2ccsc2)c1

50
C18H28O2SSi
H 1.850 1.042 3.195
H -0.670 -4.159 -1.892
H -3.026 0.434 0.986
Si -0.623 -3.400 0.452
C 2.303 1.102 0.497
H -2.724 -3.234 1.763
C 1.553 0.073 1.304
O 1.557 1.542 -0.627
H -0.226 4.323 -0.032
C -0.208 -3.323 -1.364
H -2.991 -4.088 0.243
H 3.217 0.677 0.084
C 1.406 0.198 2.681
H -1.365 0.536 1.568
H 1.069 -5.103 1.083
H -0.468 -2.549 3.304
H 2.583 1.947 1.136
H 1.070 -1.082 -0.425
C -2.085 0.965 0.867
O -1.843 -0.269 -1.138
H 1.404 4.002 0.534
H -0.230 -5.039 2.272
C 0.222 -1.975 1.341
C -0.397 1.491 -2.613
H -1.328 1.404 -3.173
C 0.551 2.440 -3.338
C 1.289 4.377 -1.555
C 0.686 -0.756 3.398
C 0.100 -1.825 2.732
H 2.261 3.928 -1.763
H 1.442 5.449 -1.429
C 0.964 -1.013 0.652
H -0.586 -2.399 -1.802
H -2.213 2.019 1.108
C -2.465 -3.250 0.703
H 0.128 2.051 0.755
H -2.824 -2.328 0.245
H 0.461 2.295 -4.414
C 0.700 3.799 -0.279
S 0.277 4.203 -3.043
H 0.573 -0.655 4.469
H 1.584 2.235 -3.062
H 0.868 -3.378 -1.536
C -0.768 1.874 -1.184
C -1.581 0.754 -0.542
H -1.450 2.731 -1.218
H 0.051 0.497 -2.607
C 0.402 2.299 -0.275
C -0.010 -4.999 1.204
H -0.488 -5.861 0.735
SMILES: CC(=O)[C@@H]1CCSCC[C@@H]1OCc1cccc([Si](C)(C)C)c1

36
C11H20N2O2S
H 1.392 -4.175 0.883
H 1.901 1.965 2.765
C -0.270 -0.607 1.740
H 1.530 -2.181 2.400
H 0.529 -2.290 -1.169
S -2.979 1.235 -2.660
H 2.405 -3.206 -0.195
H 0.423 1.253 -1.278
H -3.083 1.904 -3.813
C -1.262 1.539 -2.447
H 1.296 0.546 0.825
C 2.113 -3.347 0.844
C 0.413 -1.362 -0.608
C 1.342 1.012 2.829
C -0.739 -0.573 -1.242
O -1.195 2.680 -4.368
O 1.413 0.336 3.827
N 1.589 -2.106 1.393
H -0.774 -0.853 -2.296
H -1.313 -0.434 1.480
H -2.128 1.098 0.352
H -0.429 -2.577 0.942
H 0.364 2.728 0.967
H -1.635 2.642 -0.275
N -0.504 2.194 -3.243
C -0.631 0.974 -1.200
H -1.699 -0.885 -0.821
C 0.277 -1.732 0.875
H 3.002 -3.637 1.399
H 1.350 -0.816 -0.746
H -0.500 3.137 -4.847
C -1.254 1.666 0.030
C -0.308 1.899 1.209
C 0.534 0.680 1.600
H -0.907 2.222 2.065
H -0.260 -0.929 2.783
SMILES: CN[C@@H]1CC[C@@H](/C(S)=N/O)CC[C@@H](C=O)C1

36
C11H20N2O2S
H -1.573 0.661 -2.628
C 0.154 -1.725 0.471
H 3.304 -1.334 2.945
N -1.113 2.979 -0.585
C -1.003 0.842 -1.710
H 0.396 -2.684 0.932
C -1.889 0.318 -0.568
H -0.319 -0.789 2.342
H -2.730 -1.398 2.403
C 0.348 0.129 -1.904
O -2.201 -2.969 1.272
H 0.814 0.539 -2.800
H 1.079 1.109 -0.118
C -0.819 2.342 -1.653
C -2.000 -1.862 1.711
O -0.877 4.354 -0.744
H -2.141 0.676 1.535
C 2.673 -1.717 2.145
H -1.140 4.712 0.106
H -2.811 0.899 -0.602
H -2.169 -0.708 -0.822
C 1.333 0.248 -0.736
C -0.812 -0.993 1.385
S -0.220 3.215 -3.065
H -0.567 1.109 0.973
N 2.135 -0.599 1.384
H 1.863 -2.281 2.605
H 3.264 -2.413 1.536
H 2.889 0.031 1.146
H -0.349 -1.993 -0.458
H 2.069 -1.724 -0.406
C -1.337 0.355 0.868
H 0.151 -0.920 -2.131
C 1.457 -0.995 0.152
H -0.186 2.133 -3.849
H 2.330 0.453 -1.132
SMILES: CN[C@@H]1CC[C@H](/C(S)=N/O)CC[C@@H](C=O)C1